Dissociation curves of CCCSSC and acetamide (CC(N)=O), S···C (calculated, gas phase, molecules kept rigid in the shapes that they have in contact, zero with the same shapes far apart, from a machine-learned potential, ±0.4 kJ/mol):

| distance (Å) | interaction energy (kJ/mol) |
| --- | --- |
| 3.42 | -16.0 |
| 3.62 | -25.6 |
| 3.82 | -27.8 |
| 4.02 | -26.4 |
| 4.22 | -23.5 |
| 4.52 | -18.7 |
| 4.82 | -14.5 |
| 5.32 | -9.3 |
| 5.82 | -6.1 |
| 6.82 | -2.9 |
| 7.82 | -1.6 |
| 9.82 | -0.7 |